Computed conformers (isolated molecules, atoms numbered as in the SMILES, hydrogens last, from a machine-learned potential, ±0.1 kcal/mol):

**C[C@](CCO)(c1cccc2cc(NN)cnc12)[C@@H]1CCCCOC1**

conformer: shape | energy above the lowest (kcal/mol)
1: C1-C2-C3-C4 -78°; C2-C3-C4-O5 171°; C3-C4-O5-H32 176°; C1-C2-C6-C7 -3°; C11-C12-N13-N14 19° | 0.00
2: C1-C2-C3-C4 -169°; C2-C3-C4-O5 -68°; C3-C4-O5-H32 177°; C1-C2-C6-C7 -127°; C11-C12-N13-N14 -20° | 2.60
3: C1-C2-C3-C4 -154°; C2-C3-C4-O5 -180°; C3-C4-O5-H32 -58°; C1-C2-C6-C7 -118°; C11-C12-N13-N14 -21° | 3.51
4: C1-C2-C3-C4 -70°; C2-C3-C4-O5 177°; C3-C4-O5-H32 63°; C1-C2-C6-C7 170°; C11-C12-N13-N14 20° | 3.53
5: C1-C2-C3-C4 57°; C2-C3-C4-O5 171°; C3-C4-O5-H32 -56°; C1-C2-C6-C7 -1°; C11-C12-N13-N14 -19° | 3.85

**C[C@](CCO)(c1nnncc1B(O)O)C(F)F**

1: C1-C2-C3-C4 -76°; C2-C3-C4-O5 174°; C3-C4-O5-H25 -65°; C1-C2-C6-N7 -1°; C10-C11-B12-O13 -59° | 0.00
2: C1-C2-C3-C4 -69°; C2-C3-C4-O5 -178°; C3-C4-O5-H25 -68°; C1-C2-C6-N7 -13°; C10-C11-B12-O13 -120° | 1.71
3: C1-C2-C3-C4 -75°; C2-C3-C4-O5 63°; C3-C4-O5-H25 60°; C1-C2-C6-N7 -12°; C10-C11-B12-O13 -120° | 3.46
4: C1-C2-C3-C4 -176°; C2-C3-C4-O5 160°; C3-C4-O5-H25 -80°; C1-C2-C6-N7 -96°; C10-C11-B12-O13 -69°; hydrogen bond O5-H···O13 2.28 Å | 5.43

**C[C@H](CCO)C(=O)c1cc(P(C)C)cc2snnc12**

1: C1-C2-C3-C4 69°; C2-C3-C4-O5 52°; C3-C4-O5-H28 35°; C1-C2-C6-O7 18°; C2-C6-C8-C9 -177°; hydrogen bond O5-H···N18 2.21 Å | 0.00
2: C1-C2-C3-C4 80°; C2-C3-C4-O5 76°; C3-C4-O5-H28 -43°; C1-C2-C6-O7 13°; C2-C6-C8-C9 -155°; hydrogen bond O5-H···N18 2.20 Å | 0.88
3: C1-C2-C3-C4 -60°; C2-C3-C4-O5 -65°; C3-C4-O5-H28 166°; C1-C2-C6-O7 2°; C2-C6-C8-C9 -150° | 1.31
4: C1-C2-C3-C4 170°; C2-C3-C4-O5 -61°; C3-C4-O5-H28 176°; C1-C2-C6-O7 110°; C2-C6-C8-C9 159° | 1.53
5: C1-C2-C3-C4 -58°; C2-C3-C4-O5 -65°; C3-C4-O5-H28 165°; C1-C2-C6-O7 1°; C2-C6-C8-C9 -148° | 1.57

**C[C@H](CCO)[C@@](CBr)(NN)Oc1nsnc1NC(N)=O**

1: C1-C2-C3-C4 165°; C2-C3-C4-O5 -174°; C3-C4-O5-H29 -73°; C1-C2-C6-C7 70°; C2-C6-C7-Br8 85°; hydrogen bond N10-H···O20 2.13 Å | 0.00
2: C1-C2-C3-C4 142°; C2-C3-C4-O5 173°; C3-C4-O5-H29 -66°; C1-C2-C6-C7 -57°; C2-C6-C7-Br8 -54°; hydrogen bond N10-H···O20 2.17 Å | 0.71
3: C1-C2-C3-C4 -72°; C2-C3-C4-O5 -77°; C3-C4-O5-H29 8°; C1-C2-C6-C7 46°; C2-C6-C7-Br8 169° | 0.96
4: C1-C2-C3-C4 -67°; C2-C3-C4-O5 -88°; C3-C4-O5-H29 122°; C1-C2-C6-C7 173°; C2-C6-C7-Br8 53°; hydrogen bond O5-H···N13 2.02 Å; hydrogen bond N19-H···N15 2.02 Å | 1.75
5: C1-C2-C3-C4 72°; C2-C3-C4-O5 58°; C3-C4-O5-H29 -74°; C1-C2-C6-C7 -54°; C2-C6-C7-Br8 -50°; hydrogen bond N10-H···N13 2.15 Å; hydrogen bond N19-H···O5 2.24 Å | 2.27

**C[C@H](CCO)[C@H](CCc1ccsn1)C(F)(F)c1ccccc1**

1: C1-C2-C3-C4 165°; C2-C3-C4-O5 -51°; C3-C4-O5-H31 131°; C1-C2-C6-C7 -156°; C2-C6-C7-C8 60°; hydrogen bond O5-H···N13 2.07 Å | 0.00
2: C1-C2-C3-C4 58°; C2-C3-C4-O5 53°; C3-C4-O5-H31 65°; C1-C2-C6-C7 -169°; C2-C6-C7-C8 63° | 1.83
3: C1-C2-C3-C4 65°; C2-C3-C4-O5 67°; C3-C4-O5-H31 -60°; C1-C2-C6-C7 -156°; C2-C6-C7-C8 62° | 1.97
4: C1-C2-C3-C4 177°; C2-C3-C4-O5 -175°; C3-C4-O5-H31 58°; C1-C2-C6-C7 58°; C2-C6-C7-C8 140° | 2.30
5: C1-C2-C3-C4 -60°; C2-C3-C4-O5 -165°; C3-C4-O5-H31 67°; C1-C2-C6-C7 -53°; C2-C6-C7-C8 -59° | 2.35

**C[C@H](CCO)[C@@H](CCc1ccsn1)C(F)(F)c1ccccc1**

1: C1-C2-C3-C4 170°; C2-C3-C4-O5 178°; C3-C4-O5-H31 -62°; C1-C2-C6-C7 -70°; C2-C6-C7-C8 -126° | 0.00
2: C1-C2-C3-C4 89°; C2-C3-C4-O5 -63°; C3-C4-O5-H31 -64°; C1-C2-C6-C7 -74°; C2-C6-C7-C8 -64° | 0.65
3: C1-C2-C3-C4 77°; C2-C3-C4-O5 -177°; C3-C4-O5-H31 -57°; C1-C2-C6-C7 -163°; C2-C6-C7-C8 -139° | 0.69
4: C1-C2-C3-C4 65°; C2-C3-C4-O5 59°; C3-C4-O5-H31 -179°; C1-C2-C6-C7 94°; C2-C6-C7-C8 -69° | 1.04
5: C1-C2-C3-C4 66°; C2-C3-C4-O5 58°; C3-C4-O5-H31 178°; C1-C2-C6-C7 -73°; C2-C6-C7-C8 -161° | 1.21